## Bond strengths, calculated (gas phase, 298.15 K, from a machine-learned potential, ±2 kJ/mol)

### C#CC=C=O

| bond | radicals formed | bond dissociation enthalpy (kJ/mol) |
| --- | --- | --- |
| C-C | [C]#C + [CH]=C=O | 537.9 |
| C-H | [C]#CC=C=O + hydrogen atom ([H]) | 519.2 |
| C-H | C#C[C]=C=O + hydrogen atom ([H]) | 392.2 |

### CC(=O)NC1CC(C(C)C)CCC1=O

| bond | radicals formed | bond dissociation enthalpy (kJ/mol) |
| --- | --- | --- |
| C-C | methyl radical ([CH3]) + CC(C)C1CCC(=O)C(N[C]=O)C1 | 372.2 |
| C-N | acetyl radical (C[C]=O) + CC(C)C1CCC(=O)C([NH])C1 | 413.1 |
| C-N | CC([NH])=O + CC(C)C1C[CH]C(=O)CC1 | 379.5 |
| C-C | CC(=O)NC1C[CH]CCC1=O + isopropyl radical (C[CH]C) | 360.2 |
| C-C | C[CH]C1CCC(=O)C(NC(C)=O)C1 + methyl radical ([CH3]) | 365.5 |
| C-H | [CH2]C(=O)NC1CC(C(C)C)CCC1=O + hydrogen atom ([H]) | 411.5 |
| N-H | CC(=O)[N]C1CC(C(C)C)CCC1=O + hydrogen atom ([H]) | 457.8 |
| C-H | CC(=O)N[C]1CC(C(C)C)CCC1=O + hydrogen atom ([H]) | 339.0 |
| C-H | CC(=O)NC1[CH]C(C(C)C)CCC1=O + hydrogen atom ([H]) | 417.3 |
| C-H | CC(=O)NC1C[C](C(C)C)CCC1=O + hydrogen atom ([H]) | 406.1 |
| C-H | C[C](C)C1CCC(=O)C(NC(C)=O)C1 + hydrogen atom ([H]) | 403.6 |
| C-H | [CH2]C(C)C1CCC(=O)C(NC(C)=O)C1 + hydrogen atom ([H]) | 423.9 |
| C-H | CC(=O)NC1CC(C(C)C)[CH]CC1=O + hydrogen atom ([H]) | 412.2 |
| C-H | CC(=O)NC1CC(C(C)C)C[CH]C1=O + hydrogen atom ([H]) | 386.2 |

### COC(=O)c1ncc(OC2(OC(=O)c3nsc4c3CC4)CCC2)[nH]1

| bond | radicals formed | bond dissociation enthalpy (kJ/mol) |
| --- | --- | --- |
| C-O | methyl radical ([CH3]) + [O]C(=O)c1ncc(OC2(OC(=O)c3nsc4c3CC4)CCC2)[nH]1 | 369.1 |
| C-O | methoxy radical (C[O]) + O=[C]c1ncc(OC2(OC(=O)c3nsc4c3CC4)CCC2)[nH]1 | 418.5 |
| C-C | CO[C]=O + O=C(OC1(Oc2cn[c][nH]2)CCC1)c1nsc2c1CC2 | 468.9 |
| C-O | COC(=O)c1nc[c][nH]1 + [O]C1(OC(=O)c2nsc3c2CC3)CCC1 | 441.6 |
| C-O | COC(=O)c1ncc([O])[nH]1 + O=C(O[C]1CCC1)c1nsc2c1CC2 | 255.5 |
| C-O | COC(=O)c1ncc(O[C]2CCC2)[nH]1 + [O]C(=O)c1nsc2c1CC2 | 404.1 |
| C-O | COC(=O)c1ncc(OC2([O])CCC2)[nH]1 + O=[C]c1nsc2c1CC2 | 406.5 |
| C-C | COC(=O)c1ncc(OC2(O[C]=O)CCC2)[nH]1 + [c]1nsc2c1CC2 | 443.4 |
| C-H | [CH2]OC(=O)c1ncc(OC2(OC(=O)c3nsc4c3CC4)CCC2)[nH]1 + hydrogen atom ([H]) | 414.3 |
| C-H | COC(=O)c1n[c]c(OC2(OC(=O)c3nsc4c3CC4)CCC2)[nH]1 + hydrogen atom ([H]) | 493.0 |
| C-H | COC(=O)c1ncc(OC2(OC(=O)c3nsc4c3[CH]C4)CCC2)[nH]1 + hydrogen atom ([H]) | 402.8 |
| C-H | COC(=O)c1ncc(OC2(OC(=O)c3nsc4c3C[CH]4)CCC2)[nH]1 + hydrogen atom ([H]) | 388.9 |
| C-H | COC(=O)c1ncc(OC2(OC(=O)c3nsc4c3CC4)[CH]CC2)[nH]1 + hydrogen atom ([H]) | 423.1 |
| C-H | COC(=O)c1ncc(OC2(OC(=O)c3nsc4c3CC4)C[CH]C2)[nH]1 + hydrogen atom ([H]) | 423.8 |
| N-H | COC(=O)C1=NC=C(OC2(OC(=O)c3nsc4c3CC4)CCC2)[N]1 + hydrogen atom ([H]) | 391.4 |

### N#CCC1C(=O)OCC1c1cccs1

| bond | radicals formed | bond dissociation enthalpy (kJ/mol) |
| --- | --- | --- |
| C-C | [C]#N + [CH2]C1C(=O)OCC1c1cccs1 | 505.0 |
| C-C | [CH2]C#N + O=C1[CH]C(c2cccs2)CO1 | 332.2 |
| C-C | N#CCC1[CH]COC1=O + [c]1cccs1 | 451.8 |
| C-H | N#C[CH]C1C(=O)OCC1c1cccs1 + hydrogen atom ([H]) | 392.7 |
| C-H | N#CC[C]1C(=O)OCC1c1cccs1 + hydrogen atom ([H]) | 392.7 |
| C-H | N#CCC1C(=O)O[CH]C1c1cccs1 + hydrogen atom ([H]) | 409.7 |
| C-H | N#CCC1[C](c2cccs2)COC1=O + hydrogen atom ([H]) | 355.2 |
| C-H | N#CCC1C(=O)OCC1c1[c]ccs1 + hydrogen atom ([H]) | 486.5 |
| C-H | N#CCC1C(=O)OCC1c1c[c]cs1 + hydrogen atom ([H]) | 484.9 |
| C-H | N#CCC1C(=O)OCC1c1cc[c]s1 + hydrogen atom ([H]) | 493.2 |

### CC(=O)CC(C)CC(C)C

| bond | radicals formed | bond dissociation enthalpy (kJ/mol) |
| --- | --- | --- |
| C-C | methyl radical ([CH3]) + CC(C)CC(C)C[C]=O | 352.4 |
| C-C | acetyl radical (C[C]=O) + [CH2]C(C)CC(C)C | 351.4 |
| C-C | [CH2]C(C)=O + C[CH]CC(C)C | 343.4 |
| C-C | CC(=O)C[CH]CC(C)C + methyl radical ([CH3]) | 367.9 |
| C-C | C[CH]CC(C)=O + [CH2]C(C)C | 366.1 |
| C-C | [CH2]C(C)CC(C)=O + isopropyl radical (C[CH]C) | 364.7 |
| C-C | C[CH]CC(C)CC(C)=O + methyl radical ([CH3]) | 366.3 |
| C-H | [CH2]C(=O)CC(C)CC(C)C + hydrogen atom ([H]) | 403.3 |
| C-H | CC(=O)[CH]C(C)CC(C)C + hydrogen atom ([H]) | 384.5 |
| C-H | C[C](CC(C)=O)CC(C)C + hydrogen atom ([H]) | 403.3 |
| C-H | [CH2]C(CC(C)=O)CC(C)C + hydrogen atom ([H]) | 424.6 |
| C-H | CC(=O)CC(C)[CH]C(C)C + hydrogen atom ([H]) | 415.8 |
| C-H | C[C](C)CC(C)CC(C)=O + hydrogen atom ([H]) | 403.5 |
| C-H | [CH2]C(C)CC(C)CC(C)=O + hydrogen atom ([H]) | 424.3 |

### O=C(O)c1cc([N+](=O)[O-])on1

| bond | radicals formed | bond dissociation enthalpy (kJ/mol) |
| --- | --- | --- |
| C-O | O=[C]c1cc([N+](=O)[O-])on1 + hydroxyl radical ([OH]) | 461.7 |
| C-C | O=[C]O + O=[N+]([O-])c1c[c]no1 | 444.9 |
| O-H | [O]C(=O)c1cc([N+](=O)[O-])on1 + hydrogen atom ([H]) | 471.8 |
| C-H | O=C(O)c1[c]c([N+](=O)[O-])on1 + hydrogen atom ([H]) | 522.6 |
| C-N | O=C(O)c1c[c]on1 + O=[N+][O-] | 289.1 |